## Electron affinities of radicals (calculated, gas phase, 298.15 K, ±0.5 kcal/mol)

radical: anion, electron affinity (kcal/mol)
COC1CCC(C[NH])N1: COC1CCC(C[NH-])N1, 27.4
COC1CCC(CN)[N]1: COC1CCC(CN)[N-]1, 34.8
CO[CH]C(=O)c1cccc(C(C)C)c1: CO[CH-]C(=O)c1cccc(C(C)C)c1, 39.9